Reaction thermochemistry (computed, isolated molecules, 298.15 K, ±0.7 kcal/mol):

reaction	type	heat of reaction (kcal/mol)
NC(=O)c1cccc(C(=O)NCCl)c1 + C -> Cc1cccc(C(=O)NCCl)c1 + NC=O	exchange of groups with methane	8.4
NC(=O)c1cccc(C(=O)NCCl)c1 + ClCl -> NC(=O)c1cccc(C(=O)NC(Cl)Cl)c1 + Cl	chlorination of a saturated carbon	-25.5
O=C(O)CC#CCS + ClCl -> O=C(O)CC#CC(S)Cl + Cl	chlorination of a saturated carbon	-24.7
O=C(O)CC#CCS -> CC#CCS + O=C=O	loss of carbon dioxide	-10.1
CC(=CC1CCC1)[N+](=O)[O-] + BrBr -> CC(Br)(C(Br)C1CCC1)[N+](=O)[O-]	addition of bromine to the C=C bond	-22.7
CC(=CC1CCC1)[N+](=O)[O-] + O -> CC(C(O)C1CCC1)[N+](=O)[O-]	addition of water to the C=C bond	-11.6
COC(=O)c1ccc(Cl)s1 + O[N+](=O)[O-] -> COC(=O)c1sc(Cl)cc1[N+](=O)[O-] + O	nitration of the aromatic ring with nitric acid	-20.3
COC(=O)c1ccc(Cl)s1 + O[N+](=O)[O-] -> COC(=O)c1cc([N+](=O)[O-])c(Cl)s1 + O	nitration of the aromatic ring with nitric acid	-23.4
COC(=O)c1nc(N)cc(C#N)n1 + O[N+](=O)[O-] -> COC(=O)c1nc(N)c([N+](=O)[O-])c(C#N)n1 + O	nitration of the aromatic ring with nitric acid	-22.1
COC(=O)c1nc(N)cc(C#N)n1 + C -> COC=O + Cc1nc(N)cc(C#N)n1	exchange of groups with methane	-0.4
CC(C)CN=CCCN + C -> CCC=NCC(C)C + CN	exchange of groups with methane	5.8
CC(C)CN=CCCN + ClCl -> CC(C)CN=CCC(N)Cl + Cl	chlorination of a saturated carbon	-34.7